Computed tautomers (isolated molecules, 298.15 K, from a machine-learned potential, ±1.6 kJ/mol)

| tautomer A | tautomer B | ΔH (A to B) (kJ/mol) | ΔG (A to B) (kJ/mol) | B at equilibrium (%) |
| --- | --- | --- | --- | --- |
| O=C(O)C1=NC([N+](=O)[O-])C=N1 | O=C(O)c1nc([N+](=O)[O-])c[nH]1 | -121 | -119 | >99 |
| O=C(O)C1=NC(=[N+]([O-])O)C=N1 | O=C(O)c1nc([N+](=O)[O-])c[nH]1 | -97 | -98 | >99 |
| O=C(O)c1ncc([N+](=O)[O-])[nH]1 | O=C(O)c1nc([N+](=O)[O-])c[nH]1 | -5 | -5 | 89 |
| O=[N+]([O-])C1=NC(=C(O)O)N=C1 | O=C(O)c1nc([N+](=O)[O-])c[nH]1 | -86 | -87 | >99 |
| O=C(O)C1N=CC=N1 | O=C(O)c1ncc[nH]1 | -106 | -103 | >99 |
| OC(O)=C1N=CC=N1 | O=C(O)c1ncc[nH]1 | -93 | -96 | >99 |
| OC=C1C=NC(c2ccccc2)=N1 | O=Cc1c[nH]c(-c2ccccc2)n1 | -51 | -53 | >99 |
| O=CC1C=NC(c2ccccc2)=N1 | O=Cc1c[nH]c(-c2ccccc2)n1 | -87 | -85 | >99 |
| O=Cc1cnc(-c2ccccc2)[nH]1 | O=Cc1c[nH]c(-c2ccccc2)n1 | 9 | 9 | 3 |
| O=Cc1cnc(C(F)(F)F)[nH]1 | O=Cc1c[nH]c(C(F)(F)F)n1 | 5 | 4 | 18 |
| O=CC1C=NC(C(F)(F)F)=N1 | O=Cc1c[nH]c(C(F)(F)F)n1 | -99 | -97 | >99 |
| OC=C1C=NC(C(F)(F)F)=N1 | O=Cc1c[nH]c(C(F)(F)F)n1 | -58 | -60 | >99 |
| O=Cc1cnc(CO)[nH]1 | O=Cc1c[nH]c(CO)n1 | 7 | 7 | 6 |
| O=CC1C=NC(CO)=N1 | O=Cc1c[nH]c(CO)n1 | -88 | -86 | >99 |
| OC=C1C=NC(CO)=N1 | O=Cc1c[nH]c(CO)n1 | -55 | -57 | >99 |
| OC=C1C=NC(F)=N1 | O=Cc1c[nH]c(F)n1 | -37 | -39 | >99 |
| O=CC1C=NC(F)=N1 | O=Cc1c[nH]c(F)n1 | -72 | -69 | >99 |
| O=Cc1cnc(F)[nH]1 | O=Cc1c[nH]c(F)n1 | 9 | 9 | 3 |
| OC=C1C=NC(O)=N1 | O=Cc1c[nH]c(O)n1 | -41 | -43 | >99 |
| O=CC1C=NC(O)=N1 | O=Cc1c[nH]c(O)n1 | -73 | -71 | >99 |
| O=CC1C=NC(=O)N1 | O=Cc1c[nH]c(O)n1 | -33 | -30 | >99 |
| O=Cc1cnc(O)[nH]1 | O=Cc1c[nH]c(O)n1 | 12 | 11 | 1 |
| O=CC1C=NC(S)=N1 | O=Cc1c[nH]c(S)n1 | -79 | -79 | >99 |
| OC=C1C=NC(=S)N1 | O=Cc1c[nH]c(S)n1 | -52 | -55 | >99 |
| OC=C1C=NC(S)=N1 | O=Cc1c[nH]c(S)n1 | -43 | -46 | >99 |
| O=CC1C=NC(=S)N1 | O=Cc1c[nH]c(S)n1 | -66 | -67 | >99 |